## Computed heats of reaction (gas phase, 298.15 K, ±0.6 kcal/mol)

reaction: type; heat of reaction (kcal/mol); ΔG (kcal/mol); log10 K
O=CCOC(=O)NCO -> O=CCOC(=O)NC=O + [H][H]: loss of hydrogen from the alcohol; 9.9; 0.6; -0.4
O=CCOC(=O)NCO + C -> CC=O + COC(=O)NCO: exchange of groups with methane; 1.8; -1.5; 1.1
O=CCOC(=O)NCO + ClCl -> O=CC(Cl)OC(=O)NCO + Cl: chlorination of a saturated carbon; -26.9; -27.5; 20.2
O=CCOC(=O)NCO + C#N -> N#CC(O)COC(=O)NCO: addition of hydrogen cyanide to the carbonyl group; -12.9; -1.8; 1.3